Isomers, computed (gas phase, 298.15 K, ±0.2 kcal/mol)

C9H18NO2P

isomer                     ΔH relative to the lowest isomer listed (kcal/mol)
CP(C)CC(=O)O/N=C/C(C)(C)C  0.0
CP(C)CC(=O)O/N=C\C(C)(C)C  2.8

C8H11NO3

isomer                           ΔH relative to the lowest isomer listed (kcal/mol)
CC(=O)C/C=C(/C1CC1)[N+](=O)[O-]  0.0
CC(=O)C/C=C(\C1CC1)[N+](=O)[O-]  0.5